Reaction enthalpies from bond strengths (computed, gas phase, 298.15 K, bond dissociation enthalpies in kJ/mol, from a machine-learned potential, ±3 kJ/mol)

CC(=O)NN1CCN(OC(C)=O)CC1 + S -> CC(=O)OS + CC(=O)NN1CCNCC1
Broken: O-N in CC(=O)NN1CCN(OC(C)=O)CC1 226.6, S-H in S 380.5
Formed: O-S in CC(=O)OS 255.4, N-H in CC(=O)NN1CCNCC1 400.2
ΔH = 607.1 - 655.6 = -48.5 kJ/mol

CC(=O)ON1CCN(C(=O)O)CC1 + CCl -> COC(=O)N1CCN(OC(C)=O)CC1 + Cl
Broken: O-H in CC(=O)ON1CCN(C(=O)O)CC1 453.5, C-Cl in CCl 349.7
Formed: O-C in COC(=O)N1CCN(OC(C)=O)CC1 358.3, H-Cl in Cl 431.1
ΔH = 803.2 - 789.4 = 13.8 kJ/mol

CC(=O)ON1CCN(C(C)C)CC1 + OO -> CC(=O)OO + CC(C)N1CCN(O)CC1
Broken: O-N in CC(=O)ON1CCN(C(C)C)CC1 230.7, O-O in OO 209.5
Formed: O-O in CC(=O)OO 191.6, N-O in CC(C)N1CCN(O)CC1 265.4
ΔH = 440.2 - 457.0 = -16.8 kJ/mol

CC(=O)ON1CCN(C)CC1 + Cl -> CC(=O)Cl + CN1CCN(O)CC1
Broken: C-O in CC(=O)ON1CCN(C)CC1 275.6, Cl-H in Cl 431.1
Formed: C-Cl in CC(=O)Cl 352.4, O-H in CN1CCN(O)CC1 313.8
ΔH = 706.7 - 666.2 = 40.5 kJ/mol